Computed conformers of CCCC(OC)(OC)S(C)(=O)=O (isolated molecules, atoms numbered as in the SMILES, hydrogens last, from a machine-learned potential, ±0.1 kcal/mol):

conformer: shape | ΔE (kcal/mol)
1: C1-C2-C3-C4 -176°; C2-C3-C4-O5 169°; C3-C4-O5-C6 34°; C3-C4-O7-C8 64°; C3-C4-S9-C10 -178° | 0.00
2: C1-C2-C3-C4 170°; C2-C3-C4-O5 -173°; C3-C4-O5-C6 -57°; C3-C4-O7-C8 -162°; C3-C4-S9-C10 -90° | 1.01
3: C1-C2-C3-C4 -64°; C2-C3-C4-O5 -44°; C3-C4-O5-C6 -64°; C3-C4-O7-C8 -162°; C3-C4-S9-C10 -75° | 1.08
4: C1-C2-C3-C4 180°; C2-C3-C4-O5 161°; C3-C4-O5-C6 178°; C3-C4-O7-C8 66°; C3-C4-S9-C10 152° | 1.38